# Heats of reaction (computed, isolated molecules, 298.15 K, ±3 kJ/mol)

reaction                                                                                                            reaction enthalpy (kJ/mol)  ΔG (kJ/mol)
O=[N+]([O-])CNS(=O)(=O)CC(F)(F)F + ClCl (chlorine) ⇌ O=[N+]([O-])C(Cl)NS(=O)(=O)CC(F)(F)F + Cl (hydrogen chloride)  -91                         -89
O=[N+]([O-])CNS(=O)(=O)CC(F)(F)F + ClCl (chlorine) ⇌ O=[N+]([O-])CNS(=O)(=O)C(Cl)C(F)(F)F + Cl (hydrogen chloride)  -80                         -77
O=[N+]([O-])CNS(=O)(=O)CC(F)(F)F + C (methane) ⇌ CCS(=O)(=O)NC[N+](=O)[O-] + FC(F)F (fluoroform)                    3                           -6
O=[N+]([O-])CNS(=O)(=O)CC(F)(F)F + C (methane) ⇌ CC(F)(F)F + CS(=O)(=O)NC[N+](=O)[O-]                               -25                         -34
CS(=O)(=O)Cc1ccccc1 + O[N+](=O)[O-] (nitric acid) ⇌ CS(=O)(=O)Cc1cccc([N+](=O)[O-])c1 + O (water)                   -124                        -117
CS(=O)(=O)Cc1ccccc1 + ClCl (chlorine) ⇌ CS(=O)(=O)Cc1ccccc1Cl + Cl (hydrogen chloride)                              -124                        -120
CS(=O)(=O)Cc1ccccc1 + O[N+](=O)[O-] (nitric acid) ⇌ CS(=O)(=O)Cc1ccccc1[N+](=O)[O-] + O (water)                     -114                        -106
CS(=O)(=O)Cc1ccccc1 + ClCl (chlorine) ⇌ O=S(=O)(CCl)Cc1ccccc1 + Cl (hydrogen chloride)                              -99                         -96
O=CC(Br)C=Cc1cccs1 + Cl (hydrogen chloride) ⇌ O=CC(Cl)C=Cc1cccs1 + Br (hydrogen bromide)                            13                          13
O=CC(Br)C=Cc1cccs1 + Br (hydrogen bromide) ⇌ O=CC(Br)CC(Br)c1cccs1                                                  -58                         -10
O=CC(Br)C=Cc1cccs1 + O (water) ⇌ O=CC(Br)C(O)Cc1cccs1                                                               -39                         13
O=CC(Br)C=Cc1cccs1 + C=CC=C (1,3-butadiene) ⇌ O=CC(Br)C1CC=CCC1c1cccs1                                              -158                        -93
O=CC=CC(O)c1cccs1 + ClCl (chlorine) ⇌ O=CC=CC(O)c1ccc(Cl)s1 + Cl (hydrogen chloride)                                -101                        -99
O=CC=CC(O)c1cccs1 + Br (hydrogen bromide) ⇌ O=CC(Br)CC(O)c1cccs1                                                    -63                         -18
O=CC=CC(O)c1cccs1 + C=CC=C (1,3-butadiene) ⇌ O=CC1CC=CCC1C(O)c1cccs1                                                -162                        -97
O=CC=CC(O)c1cccs1 + CN (methylamine) ⇌ CN=CC=CC(O)c1cccs1 + O (water)                                               -21                         -16